**Calculated bond lengths and angles (isolated molecules, atoms numbered as in the SMILES, hydrogens last)**

C=C[C@H](C[C@H](C=C)C1CCC1)[C@H]1CO1:

bond: length (Å)
C1=C2: 1.333
C2-C3: 1.505
C3-C4: 1.525
C4-C5: 1.531
C5-C6: 1.499
C6=C7: 1.333
C5-C8: 1.522
C8-C9: 1.547
C9-C10: 1.544
C10-C11: 1.544
C3-C12: 1.510
C12-C13: 1.461
C13-O14: 1.431
C11-C8: 1.544
O14-C12: 1.429

angle: value (degrees)
C1-C2-C3: 126.4
C2-C3-C4: 113.8
C2-C3-C12: 108.2
C4-C3-C12: 111.0
C3-C4-C5: 114.7
C4-C5-C6: 111.8
C4-C5-C8: 109.7
C6-C5-C8: 109.8
C5-C6-C7: 125.0
C5-C8-C9: 118.7
C5-C8-C11: 118.9
C9-C8-C11: 88.2
C8-C9-C10: 88.2
C9-C10-C11: 88.3

CN(CC#N)c1cnnc2ncc(C#N)cc12:

bond: length (Å)
C1-N2: 1.459
N2-C3: 1.459
C3-C4: 1.478
C4#N5: 1.156
N2-C6: 1.406
C6:C7: 1.376
C7:N8: 1.359
N8:N9: 1.297
N9:C10: 1.364
C10:N11: 1.361
N11:C12: 1.305
C12:C13: 1.426
C13-C14: 1.432
C14#N15: 1.158
C13:C16: 1.371
C16:C17: 1.412
C17:C6: 1.417
C17:C10: 1.410

angle: value (degrees)
C1-N2-C3: 111.8
C1-N2-C6: 115.7
C3-N2-C6: 114.1
N2-C3-C4: 112.2
C3-C4-N5: 176.6
N2-C6-C7: 124.1
N2-C6-C17: 120.0
C7-C6-C17: 115.9
C6-C7-N8: 123.9
C7-N8-N9: 121.2
N8-N9-C10: 118.9
N9-C10-N11: 114.3
N9-C10-C17: 122.9
N11-C10-C17: 122.8

CN(C)/C=C/[C@@H](O)[C@@H]1CO1:

bond: length (Å)
C1-N2: 1.444
N2-C3: 1.449
N2-C4: 1.380
C4=C5: 1.343
C5-C6: 1.490
C6-O7: 1.418
C6-C8: 1.514
C8-C9: 1.458
C9-O10: 1.439
O10-C8: 1.432

angle: value (degrees)
C1-N2-C3: 114.2
C1-N2-C4: 116.8
C3-N2-C4: 115.8
N2-C4-C5: 127.3
C4-C5-C6: 121.6
C5-C6-O7: 109.6
C5-C6-C8: 110.6
O7-C6-C8: 109.9
C6-C8-C9: 121.3
C6-C8-O10: 115.2
C9-C8-O10: 59.7
C8-C9-O10: 59.2
C9-O10-C8: 61.0

C[S@@](=O)C1=CC(=O)C=CC1=O:

bond: length (Å)
C1-S2: 1.799
S2=O3: 1.478
S2-C4: 1.794
C4=C5: 1.339
C5-C6: 1.479
C6=O7: 1.217
C6-C8: 1.481
C8=C9: 1.340
C9-C10: 1.477
C10=O11: 1.219
C10-C4: 1.481

angle: value (degrees)
C1-S2-O3: 106.9
C1-S2-C4: 96.1
O3-S2-C4: 105.5
S2-C4-C5: 118.5
S2-C4-C10: 119.3
C5-C4-C10: 122.1
C4-C5-C6: 120.6
C5-C6-O7: 121.4
C5-C6-C8: 117.6
O7-C6-C8: 121.0
C6-C8-C9: 121.4
C8-C9-C10: 121.3
C9-C10-O11: 121.6
C9-C10-C4: 117.1

N[C@@](O)(CBr)[N+](=O)[O-]:

bond: length (Å)
N1-C2: 1.411
C2-O3: 1.365
C2-C4: 1.522
C4-Br5: 1.931
C2-N6: 1.580
N6=O7: 1.218
N6-O8: 1.218

angle: value (degrees)
N1-C2-O3: 108.9
N1-C2-C4: 109.0
N1-C2-N6: 110.9
O3-C2-C4: 114.8
O3-C2-N6: 107.4
C4-C2-N6: 105.8
C2-C4-Br5: 112.3
C2-N6-O7: 115.9
C2-N6-O8: 118.0
O7-N6-O8: 126.1

CCC(C[C@@H]1CO1)(OC)OC:

bond: length (Å)
C1-C2: 1.521
C2-C3: 1.524
C3-C4: 1.526
C4-C5: 1.498
C5-C6: 1.461
C6-O7: 1.430
C3-O8: 1.412
O8-C9: 1.417
C3-O10: 1.416
O10-C11: 1.416
O7-C5: 1.435

angle: value (degrees)
C1-C2-C3: 113.7
C2-C3-C4: 113.2
C2-C3-O8: 112.9
C2-C3-O10: 104.3
C4-C3-O8: 103.9
C4-C3-O10: 111.8
O8-C3-O10: 110.8
C3-C4-C5: 113.0
C4-C5-C6: 121.2
C4-C5-O7: 116.3
C6-C5-O7: 59.2
C5-C6-O7: 59.5
C6-O7-C5: 61.3
C3-O8-C9: 115.2